Bonds broken and formed, computed (isolated molecules, 298.15 K, bond dissociation enthalpies in kcal/mol, from a machine-learned potential, ±0.6 kcal/mol)

N#CCCBr + hydrogen chloride, Cl -> ClCCBr + hydrogen cyanide, C#N; broken C-C in N#CCCBr 116.7, Cl-H in hydrogen chloride, Cl 103.0; formed C-Cl in ClCCBr 82.0, C-H in hydrogen cyanide, C#N 126.3; ΔH 219.7 - 208.3 = 11.4 kcal/mol

CC(C)(CN)Cc1ccccc1 + water, O -> NCO + CC(C)Cc1ccccc1; broken C-C in CC(C)(CN)Cc1ccccc1 80.2, O-H in water, O 118.6; formed C-O in NCO 92.4, C-H in CC(C)Cc1ccccc1 96.9; ΔH 198.8 - 189.3 = 9.5 kcal/mol

CSC(O)C(=O)OCc1ccccc1 + water, O -> benzyl alcohol, OCc1ccccc1 + CSC(O)C(=O)O; broken C-O in CSC(O)C(=O)OCc1ccccc1 73.4, O-H in water, O 118.6; formed C-O in benzyl alcohol, OCc1ccccc1 81.3, O-H in CSC(O)C(=O)O 106.1; ΔH 192.0 - 187.4 = 4.6 kcal/mol

CC#Cc1cccc(Cc2ccncc2)c1 + chlorine, ClCl -> CC#Cc1cccc(C(Cl)c2ccncc2)c1 + hydrogen chloride, Cl; broken C-H in CC#Cc1cccc(Cc2ccncc2)c1 83.5, Cl-Cl in chlorine, ClCl 57.8; formed C-Cl in CC#Cc1cccc(C(Cl)c2ccncc2)c1 65.6, H-Cl in hydrogen chloride, Cl 103.0; ΔH 141.3 - 168.6 = -27.3 kcal/mol